Computed bond strengths (isolated molecules, 298.15 K, ±2 kJ/mol)

C[Si](C)(C)c1n[nH]c2c(C(=CN)CCO)c(S(N)(=O)=O)ccc12

bond,radicals formed,bond dissociation enthalpy (kJ/mol)
C-C,[CH2]C(=CN)c1c(S(N)(=O)=O)ccc2c([Si](C)(C)C)n[nH]c12 + [CH2]O,307.9
N-S,C[Si](C)(C)c1n[nH]c2c(C(=CN)CCO)c([S](=O)=O)ccc12 + [NH2],322.7
C-S,C[Si](C)(C)c1n[nH]c2c(C(=CN)CCO)[c]ccc12 + N[S](=O)=O,363.3
C-H,C[Si](C)(C)c1n[nH]c2c(C([CH]CO)=CN)c(S(N)(=O)=O)ccc12 + [H],363.9
N-H,C[Si](C)(C)c1n[nH]c2c(C(=C[NH])CCO)c(S(N)(=O)=O)ccc12 + [H],369.1
C-Si,[CH3] + C[Si](C)c1n[nH]c2c(C(=CN)CCO)c(S(N)(=O)=O)ccc12,387.4
C-H,C[Si](C)(C)c1n[nH]c2c(C(=CN)C[CH]O)c(S(N)(=O)=O)ccc12 + [H],403.0
C-C,C[Si](C)(C)c1n[nH]c2c([C]=CN)c(S(N)(=O)=O)ccc12 + [CH2]CO,403.2
C-O,[CH2]CC(=CN)c1c(S(N)(=O)=O)ccc2c([Si](C)(C)C)n[nH]c12 + [OH],412.6
N-H,C[Si](C)(C)C1=N[N]c2c1ccc(S(N)(=O)=O)c2C(=CN)CCO + [H],421.4
C-H,[CH2][Si](C)(C)c1n[nH]c2c(C(=CN)CCO)c(S(N)(=O)=O)ccc12 + [H],422.2
C-N,[CH]=C(CCO)c1c(S(N)(=O)=O)ccc2c([Si](C)(C)C)n[nH]c12 + [NH2],439.7
C-H,C[Si](C)(C)c1n[nH]c2c(C(=[C]N)CCO)c(S(N)(=O)=O)ccc12 + [H],442.0
O-H,C[Si](C)(C)c1n[nH]c2c(C(=CN)CC[O])c(S(N)(=O)=O)ccc12 + [H],444.2
N-H,C[Si](C)(C)c1n[nH]c2c(C(=CN)CCO)c(S([NH])(=O)=O)ccc12 + [H],448.8
C-Si,C[Si](C)C + NC=C(CCO)c1c(S(N)(=O)=O)ccc2[c]n[nH]c12,460.4
C-H,C[Si](C)(C)c1n[nH]c2c(C(=CN)CCO)c(S(N)(=O)=O)c[c]c12 + [H],473.1
C-H,C[Si](C)(C)c1n[nH]c2c(C(=CN)CCO)c(S(N)(=O)=O)[c]cc12 + [H],473.9
C-C,C[Si](C)(C)c1n[nH]c2[c]c(S(N)(=O)=O)ccc12 + NC=[C]CCO,512.8

C=CC(=O)OCc1ccccc1

bond,radicals formed,bond dissociation enthalpy (kJ/mol)
C-O,C=CC([O])=O + [CH2]c1ccccc1,321.7
C-H,C=CC(=O)O[CH]c1ccccc1 + [H],362.2
C-O,C=C[C]=O + [O]Cc1ccccc1,417.1
C-C,[CH2]OC(=O)C=C + [c]1ccccc1,424.2
C-C,[CH]=C + O=[C]OCc1ccccc1,437.2
C-H,C=[C]C(=O)OCc1ccccc1 + [H],469.9
C-H,[CH]=CC(=O)OCc1ccccc1 + [H],469.9
C-H,C=CC(=O)OCc1c[c]ccc1 + [H],471.5
C-H,C=CC(=O)OCc1[c]cccc1 + [H],471.8
C-H,C=CC(=O)OCc1cc[c]cc1 + [H],471.8

COCC(Cl)CO

bond,radicals formed,bond dissociation enthalpy (kJ/mol)
C-O,[CH3] + [O]CC(Cl)CO,350.1
C-O,C[O] + [CH2]C(Cl)CO,355.2
C-Cl,COC[CH]CO + [Cl],359.4
C-C,[CH2]OC + OC[CH]Cl,362.1
C-C,COC[CH]Cl + [CH2]O,366.3
C-H,COCC(Cl)[CH]O + [H],387.0
C-H,CO[CH]C(Cl)CO + [H],390.3
C-O,[CH2]C(Cl)COC + [OH],399.4
C-H,[CH2]OCC(Cl)CO + [H],405.0
C-H,COC[C](Cl)CO + [H],410.8
O-H,COCC(Cl)C[O] + [H],447.4

NN1CCOC(C2CC2)C1

bond,radicals formed,bond dissociation enthalpy (kJ/mol)
N-N,[NH2] + C1COC(C2CC2)C[N]1,266.3
N-H,[NH]N1CCOC(C2CC2)C1 + [H],342.3
C-H,NN1[CH]C(C2CC2)OCC1 + [H],392.7
C-H,NN1[CH]COC(C2CC2)C1 + [H],393.4
C-H,NN1CCO[C](C2CC2)C1 + [H],399.7
C-H,NN1C[CH]OC(C2CC2)C1 + [H],406.1
C-C,NN1C[CH]OCC1 + [CH]1CC1,409.7
C-H,NN1CCOC([C]2CC2)C1 + [H],450.9
C-H,NN1CCOC(C2[CH]C2)C1 + [H],456.9

CC(C)C1CC1C1CCC1

bond,radicals formed,bond dissociation enthalpy (kJ/mol)
C-C,[CH3] + C[CH]C1CC1C1CCC1,363.6
C-H,C[C](C)C1CC1C1CCC1 + [H],401.4
C-H,CC(C)C1CC1[C]1CCC1 + [H],403.5
C-C,C[CH]C + [CH]1CC1C1CCC1,408.3
C-C,CC(C)C1[CH]C1 + [CH]1CCC1,417.8
C-H,CC(C)C1CC1C1C[CH]C1 + [H],418.8
C-H,CC(C)C1CC1C1[CH]CC1 + [H],420.1
C-H,[CH2]C(C)C1CC1C1CCC1 + [H],425.7
C-H,CC(C)C1C[C]1C1CCC1 + [H],441.7
C-H,CC(C)[C]1CC1C1CCC1 + [H],445.4
C-H,CC(C)C1[CH]C1C1CCC1 + [H],455.6

CS(=O)(=O)C1CCC(=O)C(N)C1

bond,radicals formed,bond dissociation enthalpy (kJ/mol)
C-S,C[S](=O)=O + NC1C[CH]CCC1=O,296.4
C-S,[CH3] + NC1CC([S](=O)=O)CCC1=O,299.4
C-H,CS(=O)(=O)C1CCC(=O)[C](N)C1 + [H],312.7
C-N,CS(=O)(=O)C1C[CH]C(=O)CC1 + [NH2],331.9
C-H,CS(=O)(=O)C1C[CH]C(=O)C(N)C1 + [H],385.1
C-H,CS(=O)(=O)C1[CH]C(N)C(=O)CC1 + [H],405.0
C-H,CS(=O)(=O)C1[CH]CC(=O)C(N)C1 + [H],405.6
C-H,CS(=O)(=O)[C]1CCC(=O)C(N)C1 + [H],405.8
N-H,CS(=O)(=O)C1CCC(=O)C([NH])C1 + [H],421.2
C-H,[CH2]S(=O)(=O)C1CCC(=O)C(N)C1 + [H],436.7

O=C(O)CC(CCC(F)(F)F)c1ccccc1

bond,radicals formed,bond dissociation enthalpy (kJ/mol)
C-C,[CH2]C(=O)O + FC(F)(F)CC[CH]c1ccccc1,307.5
C-C,O=C(O)C[CH]c1ccccc1 + [CH2]CC(F)(F)F,328.3
C-H,O=C(O)C[C](CCC(F)(F)F)c1ccccc1 + [H],368.8
C-C,O=[C]O + [CH2]C(CCC(F)(F)F)c1ccccc1,387.0
C-C,[CH2]C(CC(=O)O)c1ccccc1 + [CH2]C(F)(F)F,389.2
C-H,O=C(O)[CH]C(CCC(F)(F)F)c1ccccc1 + [H],393.6
C-H,O=C(O)CC([CH]CC(F)(F)F)c1ccccc1 + [H],415.8
C-C,[CH2]CC(CC(=O)O)c1ccccc1 + F[C](F)F,424.1
C-C,O=C(O)C[CH]CCC(F)(F)F + [c]1ccccc1,425.2
C-H,O=C(O)CC(C[CH]C(F)(F)F)c1ccccc1 + [H],427.1
O-H,[O]C(=O)CC(CCC(F)(F)F)c1ccccc1 + [H],456.9
C-O,O=[C]CC(CCC(F)(F)F)c1ccccc1 + [OH],458.0
C-H,O=C(O)CC(CCC(F)(F)F)c1[c]cccc1 + [H],465.8
C-H,O=C(O)CC(CCC(F)(F)F)c1c[c]ccc1 + [H],468.5
C-H,O=C(O)CC(CCC(F)(F)F)c1cc[c]cc1 + [H],473.3
C-F,O=C(O)CC(CC[C](F)F)c1ccccc1 + [F],532.2

C=CC=CC(=C)CO

bond,radicals formed,bond dissociation enthalpy (kJ/mol)
C-O,[CH2]C(=C)C=CC=C + [OH],343.6
C-C,C=[C]C=CC=C + [CH2]O,346.0
C-H,C=CC=CC(=C)[CH]O + [H],348.8
C-H,C=[C]C=CC(=C)CO + [H],404.3
C-H,C=C[C]=CC(=C)CO + [H],430.7
C-H,C=CC=[C]C(=C)CO + [H],436.5
O-H,C=CC=CC(=C)C[O] + [H],440.1
C-H,[CH]=CC=CC(=C)CO + [H],468.4
C-H,[CH]=C(C=CC=C)CO + [H],470.8
C-C,[CH]=CC=C + C=[C]CO,484.7
C-C,[CH]=C + [CH]=CC(=C)CO,487.6